# Heats of reaction (computed, gas phase, 298.15 K, ±0.6 kcal/mol)

| reaction | heat of reaction (kcal/mol) | ΔG (kcal/mol) |
| --- | --- | --- |
| Cc1noc(F)n1 + ClCl ⇌ Fc1nc(CCl)no1 + Cl | -22.7 | -22.4 |
| Cc1nocc1B(O)O + ClCl ⇌ OB(O)c1conc1CCl + Cl | -28.9 | -27.7 |
| Cc1nocc1B(O)O + O[N+](=O)[O-] ⇌ Cc1noc([N+](=O)[O-])c1B(O)O + O | -26.4 | -24.2 |